**Bond lengths and angles of C=CBCSC (computed, gas phase, atoms numbered as in the SMILES, hydrogens last)**

bond: length (Å)
C1=C2: 1.345
C2-B3: 1.538
B3-C4: 1.566
C4-S5: 1.800
S5-C6: 1.799

angle: value (degrees)
C1-C2-B3: 119.9
C2-B3-C4: 125.3
B3-C4-S5: 114.9
C4-S5-C6: 99.4